Computed electron affinities of radicals (isolated molecules, 298.15 K, ±0.02 eV):

radical: anion, electron affinity (eV)
C[C](O)C(=O)OCOC(C)=O: CC(=O)OCOC(=O)[C-](C)O, 1.444
CC(=O)CCN(C=O)C[NH]: CC(=O)CCN(C=O)C[NH-], 1.712
[CH2]C(=O)OC(CC1CO1)SC: [CH2-]C(=O)OC(CC1CO1)SC, 2.285
[CH2]C(=O)OCOC(=O)C(C)O: [CH2-]C(=O)OCOC(=O)C(C)O, 2.330
[CH2]C(=O)CCN(C=O)CN: [CH2-]C(=O)CCN(C=O)CN, 2.446
CC(=O)[CH]CN(C=O)CN: CC(=O)[CH-]CN(C=O)CN, 2.451
CC(=O)OCOC(=O)C(C)[O]: CC(=O)OCOC(=O)C(C)[O-], 2.665
N#Cc1ccc2c(c1)[N]C(CN)=N2: N#Cc1ccc2nc(CN)[n-]c2c1, 3.838